A distorted molecule, computed positions (Å) and forces (kcal/mol/Å, ±0.2). Atoms in the order of the SMILES, hydrogens last

N#Cc1ccc(CC(=N)[SiH3])cc1

Energy above the relaxed shape: 101.9 kcal/mol

22
positions, forces
N -4.290 -3.146 0.403 -51.4 -41.7 14.1
C -3.384 -2.494 0.202 97.7 99.5 -30.4
C -2.203 -1.553 -0.131 13.8 -45.4 -33.1
C -2.238 -0.145 -0.387 -219.0 -67.1 94.4
C -1.208 0.596 -0.593 41.5 108.8 -0.6
C -0.017 0.051 -0.798 76.4 -107.1 -30.2
C 1.080 0.890 -1.202 137.7 -14.8 61.8
C 1.670 1.802 0.022 1.9 -392.9 28.6
N 1.566 2.910 0.106 -26.0 382.0 21.8
Si 2.110 0.762 1.746 38.4 15.1 -24.0
C 0.174 -1.420 -0.779 -133.0 77.6 27.9
C -0.961 -2.223 -0.485 -19.9 174.1 18.6
H -3.353 0.377 -0.053 76.2 -32.6 -29.2
H -1.233 1.706 -0.514 -8.2 -20.7 -9.8
H 2.057 0.327 -1.530 -45.0 10.2 14.2
H 1.014 1.608 -1.902 -32.7 51.9 -64.1
H 1.841 3.466 0.967 -5.8 -28.4 -30.2
H 2.651 1.909 2.673 -9.7 -24.0 -17.7
H 1.023 0.058 2.412 -9.2 -1.1 1.6
H 3.187 -0.299 1.408 -15.0 17.3 10.1
H 0.962 -1.931 -1.100 84.3 -30.3 -26.0
H -0.865 -3.184 -0.491 7.0 -130.6 2.3

Bond to hydrogen, length, relaxed length, force on H away from its neighbour:
C4–H13 1.276 1.079 -87.6
C5–H14 1.113 1.083 -21.2
C7–H15 1.174 1.092 -46.3
C7–H16 1.005 1.090 83.9
N9–H17 1.061 1.021 -40.9
Si10–H18 1.571 1.475 -31.3
Si10–H19 1.456 1.474 8.1
Si10–H20 1.549 1.477 -24.5
C11–H21 0.993 1.083 90.9
C12–H22 0.966 1.080 130.6